**Computed enthalpies of homolysis (isolated molecules, 298.15 K, some bonds left out, machine-learned potential, ±0.5 kcal/mol)**

O=C(O)C=C=Cc1ccncc1:

bond: radicals formed | enthalpy of homolysis (kcal/mol)
C-O: O=[C]C=C=Cc1ccncc1 + hydroxyl radical, [OH] | 109.0
C-C: O=[C]O + [CH]=C=Cc1ccncc1 | 76.7
C-C: [CH]=C=CC(=O)O + [c]1ccncc1 | 93.8
C-H: O=C(O)[C]=C=Cc1ccncc1 + hydrogen atom, [H] | 87.7
C-H: O=C(O)C=C=[C]c1ccncc1 + hydrogen atom, [H] | 85.7
C-H: O=C(O)C=C=Cc1[c]cncc1 + hydrogen atom, [H] | 113.6
C-H: O=C(O)C=C=Cc1c[c]ncc1 + hydrogen atom, [H] | 107.4

O=C(O)C(Br)Cc1ccccc1:

C-O: O=[C]C(Br)Cc1ccccc1 + hydroxyl radical, [OH] | 108.7
C-C: O=[C]O + Br[CH]Cc1ccccc1 | 88.8
C-Br: O=C(O)[CH]Cc1ccccc1 + bromine atom, [Br] | 62.6
C-C: O=C(O)[CH]Br + benzyl radical, [CH2]c1ccccc1 | 72.6
C-C: [CH2]C(Br)C(=O)O + phenyl radical, [c]1ccccc1 | 101.5
O-H: [O]C(=O)C(Br)Cc1ccccc1 + hydrogen atom, [H] | 110.8
C-H: O=C(O)[C](Br)Cc1ccccc1 + hydrogen atom, [H] | 91.1
C-H: O=C(O)C(Br)[CH]c1ccccc1 + hydrogen atom, [H] | 87.5
C-H: O=C(O)C(Br)Cc1[c]cccc1 + hydrogen atom, [H] | 112.5
C-H: O=C(O)C(Br)Cc1c[c]ccc1 + hydrogen atom, [H] | 112.7
C-H: O=C(O)C(Br)Cc1cc[c]cc1 + hydrogen atom, [H] | 112.9

C=Cc1ccnc(SC)c1:

C-C: vinyl radical, [CH]=C + CSc1c[c]ccn1 | 115.7
C-S: C=Cc1c[c]ncc1 + C[S] | 84.7
C-S: C=Cc1ccnc([S])c1 + methyl radical, [CH3] | 74.1
C-H: [CH]=Cc1ccnc(SC)c1 + hydrogen atom, [H] | 111.1
C-H: C=[C]c1ccnc(SC)c1 + hydrogen atom, [H] | 104.2
C-H: C=Cc1[c]cnc(SC)c1 + hydrogen atom, [H] | 113.6
C-H: C=Cc1c[c]nc(SC)c1 + hydrogen atom, [H] | 108.0
C-H: [CH2]Sc1cc(C=C)ccn1 + hydrogen atom, [H] | 94.6
C-H: C=Cc1[c]c(SC)ncc1 + hydrogen atom, [H] | 113.3

NN(CC(F)F)c1ccc(C#Cc2ccc(CO)cn2)cc1:

N-N: amino radical, [NH2] + OCc1ccc(C#Cc2ccc([N]CC(F)F)cc2)nc1 | 50.9
C-N: N[N]c1ccc(C#Cc2ccc(CO)cn2)cc1 + [CH2]C(F)F | 59.4
C-C: [CH2]N(N)c1ccc(C#Cc2ccc(CO)cn2)cc1 + F[CH]F | 84.7
C-F: NN(C[CH]F)c1ccc(C#Cc2ccc(CO)cn2)cc1 + fluorine atom, [F] | 121.3
C-N: N[N]CC(F)F + OCc1ccc(C#Cc2cc[c]cc2)nc1 | 80.4
C-C: NN(CC(F)F)c1cc[c]cc1 + [C]#Cc1ccc(CO)cn1 | 142.0
C-C: [C]#Cc1ccc(N(N)CC(F)F)cc1 + OCc1cc[c]nc1 | 127.9
C-C: NN(CC(F)F)c1ccc(C#Cc2cc[c]cn2)cc1 + [CH2]O | 100.0
C-O: [CH2]c1ccc(C#Cc2ccc(N(N)CC(F)F)cc2)nc1 + hydroxyl radical, [OH] | 79.7
N-H: [NH]N(CC(F)F)c1ccc(C#Cc2ccc(CO)cn2)cc1 + hydrogen atom, [H] | 79.1
C-H: NN([CH]C(F)F)c1ccc(C#Cc2ccc(CO)cn2)cc1 + hydrogen atom, [H] | 92.3
C-H: NN(C[C](F)F)c1ccc(C#Cc2ccc(CO)cn2)cc1 + hydrogen atom, [H] | 101.9
C-H: NN(CC(F)F)c1[c]cc(C#Cc2ccc(CO)cn2)cc1 + hydrogen atom, [H] | 111.0
C-H: NN(CC(F)F)c1c[c]c(C#Cc2ccc(CO)cn2)cc1 + hydrogen atom, [H] | 113.4
C-H: NN(CC(F)F)c1ccc(C#Cc2[c]cc(CO)cn2)cc1 + hydrogen atom, [H] | 113.6
C-H: NN(CC(F)F)c1ccc(C#Cc2c[c]c(CO)cn2)cc1 + hydrogen atom, [H] | 112.7
C-H: NN(CC(F)F)c1ccc(C#Cc2ccc([CH]O)cn2)cc1 + hydrogen atom, [H] | 81.4
O-H: NN(CC(F)F)c1ccc(C#Cc2ccc(C[O])cn2)cc1 + hydrogen atom, [H] | 105.4
C-H: NN(CC(F)F)c1ccc(C#Cc2ccc(CO)[c]n2)cc1 + hydrogen atom, [H] | 106.6

CSCC(=O)N(C)C[N+](=O)[O-]:

C-S: methyl radical, [CH3] + CN(C[N+](=O)[O-])C(=O)C[S] | 76.2
C-S: C[S] + [CH2]C(=O)N(C)C[N+](=O)[O-] | 70.1
C-C: [CH2]SC + CN([C]=O)C[N+](=O)[O-] | 80.5
C-N: CSC[C]=O + C[N]C[N+](=O)[O-] | 95.2
C-N: CSCC(=O)[N]C[N+](=O)[O-] + methyl radical, [CH3] | 92.3
C-N: C[N]C(=O)CSC + [CH2][N+](=O)[O-] | 91.5
C-H: [CH2]SCC(=O)N(C)C[N+](=O)[O-] + hydrogen atom, [H] | 95.0
C-H: CS[CH]C(=O)N(C)C[N+](=O)[O-] + hydrogen atom, [H] | 87.1
C-H: [CH2]N(C[N+](=O)[O-])C(=O)CSC + hydrogen atom, [H] | 95.6
C-H: CSCC(=O)N(C)[CH][N+](=O)[O-] + hydrogen atom, [H] | 94.2
C-N: [CH2]N(C)C(=O)CSC + O=[N+][O-] | 55.7

CC(=O)Oc1cc(Cl)no1:

C-C: methyl radical, [CH3] + O=[C]Oc1cc(Cl)no1 | 97.3
C-O: acetyl radical, C[C]=O + [O]c1cc(Cl)no1 | 65.8
C-O: CC([O])=O + Clc1c[c]on1 | 105.7
C-Cl: CC(=O)Oc1c[c]no1 + chlorine atom, [Cl] | 97.7
C-H: [CH2]C(=O)Oc1cc(Cl)no1 + hydrogen atom, [H] | 98.3
C-H: CC(=O)Oc1[c]c(Cl)no1 + hydrogen atom, [H] | 123.3